Distorted molecules, calculated positions (Å), displacements from the relaxed shape (Å), forces (eV/Å, ±0.009) and work on the way back, half of force times distance (eV). Atoms in the order of the SMILES, hydrogens last

C[S@@](=O)c1nccc(-c2ccc(N)cc2)n1

atom x y z dx dy dz Fx Fy Fz work
C1 1.492 -4.445 0.935 0.075 0.063 -0.002 -2.762 -2.734 -1.373 0.188
S2 -0.072 -3.848 1.744 0.100 -0.045 0.328 -2.312 -4.626 -10.221 1.688
O3 0.111 -2.906 2.692 0.068 0.152 0.023 2.082 6.292 7.375 -0.634
C4 -0.204 -2.593 0.052 0.006 0.026 0.017 -1.699 -11.394 -1.852 0.169
N5 -0.395 -3.188 -1.152 -0.103 -0.014 0.019 1.277 1.507 -1.563 0.091
C6 -0.369 -2.211 -2.202 -0.010 0.080 -0.030 -0.734 -5.776 1.798 0.254
C7 -0.466 -0.940 -1.824 -0.109 -0.018 0.142 0.673 4.194 -7.399 0.600
C8 -0.304 -0.517 -0.567 -0.018 -0.057 0.081 -0.666 5.137 -2.205 0.230
C9 -0.274 1.021 -0.310 0.006 0.058 -0.029 -0.208 -4.274 -1.691 0.100
C10 -0.539 2.155 -1.432 -0.060 0.177 -0.210 1.919 -19.063 0.194 1.765
C11 -0.617 3.160 -0.891 -0.150 -0.150 -0.042 1.882 20.732 5.999 1.822
C12 -0.123 3.578 0.484 0.129 -0.093 0.000 -3.687 -1.987 -5.537 0.145
N13 -0.202 4.864 0.711 -0.020 -0.143 -0.142 2.246 -2.565 10.646 0.595
C14 -0.124 2.558 1.308 -0.072 -0.102 -0.122 2.186 2.156 7.770 0.663
C15 -0.054 1.218 1.003 0.015 -0.112 -0.050 -0.774 2.923 -1.743 0.126
N16 -0.238 -1.448 0.296 -0.025 -0.102 -0.066 0.953 8.020 6.479 0.635
H17 1.597 -5.271 1.652 -0.034 0.022 -0.005 1.413 0.094 -0.531 0.022
H18 1.196 -4.983 -0.255 -0.138 -0.070 -0.187 0.996 2.153 3.787 0.498
H19 2.110 -3.585 1.031 -0.057 0.137 0.036 1.133 0.144 -0.393 0.030
H20 -0.348 -2.722 -3.203 0.069 -0.021 -0.031 -0.183 1.279 0.988 0.035
H21 -0.439 -0.135 -2.847 -0.037 0.114 -0.040 -0.226 -2.213 3.293 0.188
H22 -0.625 1.703 -2.305 0.034 -0.034 -0.045 -0.654 -0.824 -4.084 -0.095
H23 -0.561 4.111 -1.569 0.064 0.030 0.024 -0.922 -1.231 0.983 0.036
H24 -0.470 5.033 1.787 -0.111 -0.161 -0.037 1.212 -0.312 -3.114 -0.015
H25 -0.500 5.574 0.274 0.159 -0.074 0.030 -2.724 5.522 -5.230 0.499
H26 0.076 2.918 2.507 -0.043 -0.006 0.043 -0.555 -1.173 -3.070 0.051
H27 0.116 0.604 1.817 0.038 0.052 0.030 0.134 -1.978 0.695 0.038

Sum of the work: 9.723 eV. Energy above the relaxed shape: 10.331 eV

COC(=O)/C=C/C(=O)CC(C)(C)C

atom x y z dx dy dz Fx Fy Fz work
C1 -3.554 -4.342 2.294 -0.014 0.016 0.074 2.032 0.851 -5.251 0.202
O2 -2.519 -3.300 2.324 0.019 0.037 0.058 -0.348 -0.686 -0.923 0.043
C3 -2.259 -2.756 1.100 0.050 -0.021 0.009 -2.975 -0.253 -1.106 0.077
O4 -2.935 -3.009 0.079 -0.049 0.003 0.010 1.983 0.257 2.333 0.037
C5 -1.285 -1.672 1.243 -0.025 0.025 0.014 1.242 -0.281 0.346 0.017
C6 -0.860 -0.976 0.190 0.019 -0.001 0.015 -1.407 0.523 -2.768 0.034
C7 0.145 0.147 0.248 -0.032 0.071 -0.052 2.894 -2.300 6.181 0.289
O8 0.792 0.255 1.406 0.071 -0.033 0.042 -2.822 0.110 -4.841 0.204
C9 0.541 0.833 -0.970 0.056 0.018 0.010 -1.836 -1.829 -1.734 0.077
C10 1.509 1.920 -0.884 -0.043 0.010 0.070 2.656 0.242 -2.268 0.135
C11 2.928 1.394 -0.514 0.018 0.061 0.044 -1.556 -3.166 -0.909 0.131
C12 1.084 3.045 -0.035 -0.070 0.013 -0.038 4.164 -1.449 3.837 0.228
C13 1.690 2.475 -2.306 0.039 -0.004 0.063 -3.917 -0.309 -1.233 0.115
H14 -3.615 -4.747 3.196 -0.006 -0.002 -0.034 -0.284 -1.406 3.813 0.063
H15 -3.273 -5.104 1.510 -0.026 0.038 -0.017 0.068 0.575 1.048 -0.001
H16 -4.446 -3.959 1.875 0.044 -0.020 -0.026 -1.053 0.730 0.173 0.033
H17 -0.808 -1.564 2.216 0.006 -0.025 0.015 -0.266 0.201 -0.190 0.005
H18 -1.391 -1.222 -0.841 -0.051 -0.074 -0.051 1.236 0.614 2.125 0.108
H19 -0.427 1.178 -1.354 0.040 -0.051 -0.020 -0.062 0.432 -0.242 0.010
H20 0.765 0.019 -1.774 0.013 -0.031 -0.053 0.075 1.162 1.396 0.055
H21 2.890 0.917 0.489 -0.001 -0.018 0.036 0.413 0.573 -0.604 0.016
H22 3.154 0.516 -1.300 -0.051 -0.018 -0.058 -0.185 1.938 1.703 0.062
H23 3.633 2.174 -0.633 -0.041 0.063 -0.024 0.853 0.599 0.136 0.000
H24 1.907 3.779 -0.082 0.018 -0.058 -0.040 -0.633 0.100 0.069 0.010
H25 0.201 3.433 -0.291 0.017 -0.017 -0.018 -3.416 1.610 -0.941 0.034
H26 1.091 2.649 1.042 -0.007 -0.024 0.013 -0.361 0.876 -1.326 0.018
H27 2.353 3.264 -2.390 -0.051 -0.002 0.021 1.766 1.300 0.105 0.045
H28 0.701 2.960 -2.697 0.003 0.054 -0.009 1.250 -0.770 0.872 0.023
H29 1.862 1.727 -3.077 -0.070 0.022 0.008 0.485 -0.245 0.200 0.019

Sum of the work: 2.085 eV. Energy above the relaxed shape: 2.130 eV